Relaxed molecules: calculated positions (Å); atoms in the order of the SMILES, hydrogens last

C=C[C@H](C=O)N/C=C\OC(F)(F)F

atom,x (Å),y (Å),z (Å)
C1,1.603,1.212,2.841
C2,0.836,0.279,2.282
C3,-0.357,0.587,1.423
C4,-1.630,0.208,2.155
O5,-2.496,-0.475,1.672
N6,-0.313,-0.112,0.167
C7,0.583,0.298,-0.795
C8,0.455,0.089,-2.105
O9,-0.731,-0.485,-2.575
C10,-0.573,-1.503,-3.437
F11,0.108,-1.138,-4.529
F12,-1.770,-1.913,-3.811
F13,0.080,-2.532,-2.900
H14,1.408,2.266,2.684
H15,2.443,0.949,3.466
H16,1.045,-0.775,2.426
H17,-0.416,1.681,1.304
H18,-1.716,0.620,3.173
H19,-1.214,-0.434,-0.158
H20,1.473,0.796,-0.438
H21,1.180,0.382,-2.844

Double bonds: C1=C2, C4=O5, C7=C8

Angles: C1–C2–C3 124°, C2–C3–C4 110°, C2–C3–N6 112°, C4–C3–N6 109°, C3–C4–O5 123°, C3–N6–C7 119°, N6–C7–C8 125°, C7–C8–O9 118°, C8–O9–C10 115°, O9–C10–F11 112°, O9–C10–F12 108°, O9–C10–F13 113°, F11–C10–F12 108°, F11–C10–F13 107°, F12–C10–F13 109°

OC/C=C(/c1ccccc1)C1CC1

atom,x (Å),y (Å),z (Å)
O1,0.292,-3.265,2.284
C2,0.977,-2.026,2.122
C3,0.801,-1.477,0.743
C4,0.362,-0.247,0.435
C5,0.250,0.178,-0.982
C6,-0.135,-0.718,-1.983
C7,-0.214,-0.313,-3.309
C8,0.090,0.997,-3.662
C9,0.464,1.901,-2.674
C10,0.535,1.498,-1.346
C11,0.031,0.768,1.486
C12,-1.227,1.580,1.371
C13,-1.115,0.527,2.434
H14,-0.634,-3.110,2.095
H15,0.662,-1.303,2.876
H16,2.027,-2.258,2.298
H17,1.073,-2.157,-0.057
H18,-0.395,-1.733,-1.716
H19,-0.524,-1.020,-4.068
H20,0.026,1.313,-4.693
H21,0.700,2.924,-2.937
H22,0.819,2.209,-0.584
H23,0.881,1.284,1.915
H24,-1.866,1.370,0.526
H25,-1.195,2.616,1.672
H26,-1.685,-0.380,2.294
H27,-1.002,0.841,3.461

Double bond: C3=C4
Aromatic bonds: C5:C6, C5:C10, C6:C7, C7:C8, C8:C9, C9:C10

Angles: O1–C2–C3 112°, C2–C3–C4 126°, C3–C4–C5 120°, C3–C4–C11 122°, C5–C4–C11 117°, C4–C5–C6 121°, C4–C5–C10 120°, C6–C5–C10 118°, C5–C6–C7 121°, C6–C7–C8 120°, C7–C8–C9 119°, C8–C9–C10 120°, C5–C10–C9 121°, C4–C11–C12 120°, C4–C11–C13 120°, C12–C11–C13 60°, C11–C12–C13 60°, C11–C13–C12 60°